Geometry of CC(C)[C@H](C)CCN(C)C, C9H21N, calculated (gas phase, Å, at the energy minimum)

Rotational constants (GHz): 1.877, 0.745, 0.679

31
CC(C)[C@H](C)CCN(C)C
C 0.006 1.521 2.423
C -0.194 0.289 1.546
C -0.920 -0.801 2.328
C -0.877 0.648 0.215
C -2.266 1.257 0.389
C -0.969 -0.540 -0.744
C 0.348 -1.255 -1.013
N 1.426 -0.358 -1.404
C 2.675 -1.091 -1.476
C 1.154 0.278 -2.679
H 0.489 2.325 1.867
H 0.634 1.280 3.282
H -0.943 1.896 2.806
H 0.800 -0.082 1.286
H -0.371 -1.041 3.239
H -1.918 -0.477 2.625
H -1.024 -1.722 1.754
H -0.235 1.398 -0.257
H -2.958 0.543 0.840
H -2.677 1.538 -0.582
H -2.249 2.150 1.011
H -1.401 -0.192 -1.685
H -1.677 -1.276 -0.353
H 0.673 -1.776 -0.111
H 0.188 -2.029 -1.785
H 2.900 -1.531 -0.505
H 3.485 -0.413 -1.744
H 2.642 -1.901 -2.223
H 1.010 -0.457 -3.487
H 0.260 0.895 -2.614
H 1.989 0.922 -2.947